## Proton affinities, calculated (isolated molecules, 298.15 K, ±0.5 kcal/mol)

### CC(=O)OC1CN1[Si](C)(C)C

ion formed,atom,proton affinity (kcal/mol)
CC(=O)OC1C[NH+]1[Si](C)(C)C,N,228.0
CC(=O)[OH+]C1CN1[Si](C)(C)C,O,186.0

### CC(=O)ON1CC1C(C)=O

ion formed,atom,proton affinity (kcal/mol)
CC(=O)O[NH+]1CC1C(C)=O,N,211.9
CC(=O)ON1CC1C(C)=[OH+],O,207.6
CC(=O)C1CN1OC(C)=[OH+],O,203.1

### CC(C)(C)N1CC1C(=O)O

ion formed,atom,proton affinity (kcal/mol)
CC(C)(C)[NH+]1CC1C(=O)O,N,226.5
CC(C)(C)N1CC1C(O)=[OH+],O,202.7

### CC(C)C1CN1O

ion formed,atom,proton affinity (kcal/mol)
CC(C)C1C[NH+]1O,N,213.1
CC(C)C1CN1[OH2+],O,184.7

### CC(C)N1CC1

ion formed,atom,proton affinity (kcal/mol)
CC(C)[NH+]1CC1,N,226.8

### CC(C)N1CC1P(C)C

ion formed,atom,proton affinity (kcal/mol)
CC(C)N1CC1[PH+](C)C,P,231.5
CC(C)[NH+]1CC1P(C)C,N,231.3